Computed conformers (gas phase, atoms numbered as in the SMILES, hydrogens last, from a machine-learned potential, ±0.1 kcal/mol):

OB(O)C=C=Cc1ccc(Cl)cc1:

{"conformer": "1", "shape": "H14-O1-B2-O3 0°; O1-B2-O3-H15 180°; O1-B2-C4-C5 -180°; C5-C6-C7-C8 179°", "energy_above_the_lowest_kcal_per_mol": 0.00}
{"conformer": "2", "shape": "H14-O1-B2-O3 180°; O1-B2-O3-H15 0°; O1-B2-C4-C5 179°; C5-C6-C7-C8 180°", "energy_above_the_lowest_kcal_per_mol": 2.25}
{"conformer": "3", "shape": "H14-O1-B2-O3 -180°; O1-B2-O3-H15 -180°; O1-B2-C4-C5 -180°; C5-C6-C7-C8 176°", "energy_above_the_lowest_kcal_per_mol": 2.42}

C=C(C)Cc1cccc(-c2ccc(C#N)cc2)c1:

{"conformer": "1", "shape": "C1-C2-C4-C5 115°; C2-C4-C5-C6 116°; C8-C9-C10-C11 -143°", "energy_above_the_lowest_kcal_per_mol": 0.00}
{"conformer": "2", "shape": "C1-C2-C4-C5 -116°; C2-C4-C5-C6 67°; C8-C9-C10-C11 -142°", "energy_above_the_lowest_kcal_per_mol": 0.16}
{"conformer": "3", "shape": "C1-C2-C4-C5 -117°; C2-C4-C5-C6 67°; C8-C9-C10-C11 -38°", "energy_above_the_lowest_kcal_per_mol": 0.18}
{"conformer": "4", "shape": "C1-C2-C4-C5 1°; C2-C4-C5-C6 -93°; C8-C9-C10-C11 -39°", "energy_above_the_lowest_kcal_per_mol": 0.27}
{"conformer": "5", "shape": "C1-C2-C4-C5 -1°; C2-C4-C5-C6 97°; C8-C9-C10-C11 -142°", "energy_above_the_lowest_kcal_per_mol": 0.31}

COCC(=C=O)CF:

{"conformer": "1", "shape": "C1-O2-C3-C4 -73°; O2-C3-C4-C5 113°; C3-C4-C7-F8 -74°", "energy_above_the_lowest_kcal_per_mol": 0.00}
{"conformer": "2", "shape": "C1-O2-C3-C4 175°; O2-C3-C4-C5 110°; C3-C4-C7-F8 -74°", "energy_above_the_lowest_kcal_per_mol": 0.56}
{"conformer": "3", "shape": "C1-O2-C3-C4 67°; O2-C3-C4-C5 -118°; C3-C4-C7-F8 -84°", "energy_above_the_lowest_kcal_per_mol": 0.71}

15
COCC(=C=O)CF conformer 1, 0.00 kcal/mol
C 1.2705 -0.8579 1.4648
O 1.3235 0.3751 0.7802
C 0.0439 0.9305 0.5683
C -0.7313 0.2039 -0.5023
C -1.8119 -0.4833 -0.1951
O -2.7559 -1.0947 0.0910
C -0.2854 0.2906 -1.9195
F -0.5896 1.5435 -2.4520
H 2.2942 -1.1946 1.5941
H 0.7139 -1.6088 0.8984
H 0.8028 -0.7374 2.4467
H 0.2169 1.9545 0.2430
H -0.5242 0.9549 1.5037
H -0.7643 -0.4573 -2.5479
H 0.7968 0.1808 -1.9734

15
COCC(=C=O)CF conformer 2, 0.56 kcal/mol
C -0.6221 1.4440 1.8949
O 0.0736 0.4461 1.1796
C -0.6491 0.0438 0.0339
C 0.1885 -0.9125 -0.7532
C -0.1492 -2.1844 -0.8209
O -0.4457 -3.3041 -0.8775
C 1.4052 -0.4343 -1.4632
F 1.0534 0.3041 -2.5944
H -0.0168 1.7023 2.7581
H -0.7763 2.3358 1.2803
H -1.5962 1.0788 2.2339
H -1.6012 -0.4142 0.3234
H -0.8743 0.9198 -0.5858
H 1.9741 0.2321 -0.8176
H 2.0360 -1.2573 -1.7917

15
COCC(=C=O)CF conformer 3, 0.71 kcal/mol
C 1.1397 -1.6630 0.0675
O 0.1154 -1.2725 0.9588
C 0.0820 0.1159 1.1801
C -0.3115 0.9083 -0.0428
C 0.5381 1.7736 -0.5611
O 1.2834 2.5504 -0.9923
C -1.6099 0.6648 -0.7296
F -1.5181 -0.3948 -1.6318
H 0.9707 -1.2626 -0.9333
H 2.1177 -1.3297 0.4294
H 1.1230 -2.7474 0.0275
H 1.0469 0.4711 1.5598
H -0.6665 0.2632 1.9578
H -2.3662 0.3900 0.0045
H -1.9445 1.5327 -1.2943

CC[C@H](O)/C=C/c1ccc([N+](=O)[O-])cc1:

{"conformer": "1", "shape": "C1-C2-C3-O4 -174°; C2-C3-O4-H22 -177°; C2-C3-C5-C6 -121°; C5-C6-C7-C8 -169°; C9-C10-N11-O12 179°", "energy_above_the_lowest_kcal_per_mol": 0.00}
{"conformer": "2", "shape": "C1-C2-C3-O4 -61°; C2-C3-O4-H22 -179°; C2-C3-C5-C6 -120°; C5-C6-C7-C8 171°; C9-C10-N11-O12 0°", "energy_above_the_lowest_kcal_per_mol": 0.02}
{"conformer": "3", "shape": "C1-C2-C3-O4 -62°; C2-C3-O4-H22 -178°; C2-C3-C5-C6 -121°; C5-C6-C7-C8 9°; C9-C10-N11-O12 -1°", "energy_above_the_lowest_kcal_per_mol": 0.04}
{"conformer": "4", "shape": "C1-C2-C3-O4 63°; C2-C3-O4-H22 -179°; C2-C3-C5-C6 -116°; C5-C6-C7-C8 174°; C9-C10-N11-O12 1°", "energy_above_the_lowest_kcal_per_mol": 0.72}
{"conformer": "5", "shape": "C1-C2-C3-O4 61°; C2-C3-O4-H22 61°; C2-C3-C5-C6 123°; C5-C6-C7-C8 -14°; C9-C10-N11-O12 -180°", "energy_above_the_lowest_kcal_per_mol": 0.81}

CC[C@H](O)/C=C\c1ccc([N+](=O)[O-])cc1:

{"conformer": "1", "shape": "C1-C2-C3-O4 -63°; C2-C3-O4-H22 178°; C2-C3-C5-C6 -111°; C5-C6-C7-C8 -142°; C9-C10-N11-O12 -1°", "energy_above_the_lowest_kcal_per_mol": 0.00}
{"conformer": "2", "shape": "C1-C2-C3-O4 -172°; C2-C3-O4-H22 -69°; C2-C3-C5-C6 -146°; C5-C6-C7-C8 -36°; C9-C10-N11-O12 1°", "energy_above_the_lowest_kcal_per_mol": 0.20}
{"conformer": "3", "shape": "C1-C2-C3-O4 -60°; C2-C3-O4-H22 -72°; C2-C3-C5-C6 -147°; C5-C6-C7-C8 -35°; C9-C10-N11-O12 0°", "energy_above_the_lowest_kcal_per_mol": 0.22}
{"conformer": "4", "shape": "C1-C2-C3-O4 63°; C2-C3-O4-H22 178°; C2-C3-C5-C6 -111°; C5-C6-C7-C8 -143°; C9-C10-N11-O12 0°", "energy_above_the_lowest_kcal_per_mol": 0.78}
{"conformer": "5", "shape": "C1-C2-C3-O4 -174°; C2-C3-O4-H22 -178°; C2-C3-C5-C6 -121°; C5-C6-C7-C8 -91°; C9-C10-N11-O12 -180°", "energy_above_the_lowest_kcal_per_mol": 1.61}

C#Cc1cccnc1S(C)(=O)=O:

{"conformer": "1", "shape": "N7-C8-S9-C10 0°", "energy_above_the_lowest_kcal_per_mol": 0.00}
{"conformer": "2", "shape": "N7-C8-S9-C10 110°", "energy_above_the_lowest_kcal_per_mol": 2.56}

19
C#Cc1cccnc1S(C)(=O)=O conformer 1, 0.00 kcal/mol
C 1.2447 -2.1004 -2.3956
C 0.6281 -1.6749 -1.4514
C -0.1136 -1.2020 -0.3300
C -0.9436 -2.0635 0.3888
C -1.6541 -1.5789 1.4760
C -1.5190 -0.2418 1.8202
N -0.7306 0.6041 1.1496
C -0.0572 0.1280 0.1138
S 0.9882 1.3017 -0.7485
C 0.7549 2.7989 0.1505
O 0.4507 1.4751 -2.0649
O 2.3456 0.8776 -0.5774
H 1.7997 -2.4491 -3.2309
H -1.0185 -3.0973 0.0847
H -2.3027 -2.2254 2.0478
H -2.0572 0.1751 2.6601
H 1.0821 2.6646 1.1754
H 1.3892 3.5125 -0.3719
H -0.2867 3.0957 0.1036

19
C#Cc1cccnc1S(C)(=O)=O conformer 2, 2.56 kcal/mol
C 0.9982 0.2828 -2.8224
C 0.9394 0.0791 -1.6350
C 0.9297 -0.1172 -0.2214
C 2.1166 0.0391 0.5016
C 2.1041 -0.1245 1.8758
C 0.8996 -0.4252 2.5003
N -0.2457 -0.5748 1.8341
C -0.2213 -0.4379 0.5174
S -1.8065 -0.7188 -0.2941
C -2.2546 0.9035 -0.8270
O -2.7445 -1.1374 0.6951
O -1.5514 -1.5244 -1.4501
H 1.0270 0.4315 -3.8735
H 3.0261 0.2840 -0.0272
H 3.0080 -0.0152 2.4562
H 0.8444 -0.5510 3.5730
H -3.1965 0.7873 -1.3592
H -1.4860 1.2868 -1.4926
H -2.3868 1.5325 0.0487